Deprotonation enthalpies, calculated (isolated molecules, 298.15 K, from a machine-learned potential, ±2 kJ/mol):

**CN(C)CCS(C)=O**

ion formed	atom	deprotonation enthalpy (kJ/mol)
CN(C)C[CH-]S(C)=O	C	1559.7
[CH2-]S(=O)CCN(C)C	C	1566.4

**COC(C)=NCC(C)=O**

ion formed	atom	deprotonation enthalpy (kJ/mol)
COC(C)=N[CH-]C(C)=O	C	1497.2
[CH2-]C(=O)CN=C(C)OC	C	1521.5

**CC(CO)CC(F)(F)F**

ion formed	atom	deprotonation enthalpy (kJ/mol)
CC(C[O-])CC(F)(F)F	O	1530.8

**OCCSCC(F)(F)F**

ion formed	atom	deprotonation enthalpy (kJ/mol)
[O-]CCSCC(F)(F)F	O	1506.4